Deprotonation enthalpies (calculated, isolated molecules, 298.15 K, ±0.6 kcal/mol)

COC(=O)c1cccnc1C(=O)O

ion formed: atom, deprotonation enthalpy (kcal/mol)
- COC(=O)c1cccnc1C(=O)[O-]: O, 338.0

COC(=O)c1cccnc1C(=O)OO

- COC(=O)c1cccnc1C(=O)O[O-]: O, 350.6